Conformers, calculated (isolated molecules, atoms numbered as in the SMILES, hydrogens last, machine-learned potential, ±0.4 kJ/mol)

c1nc(O[C@@H]2OCC[C@@H]3CCSC[C@@H]3CS2)c[nH]1

conformer,shape,relative energy (kJ/mol)
1,N2-C3-O4-C5 32°; C3-O4-C5-O6 -171°; C8 on C9 axial; C15 on C14 equatorial,0.00
2,N2-C3-O4-C5 39°; C3-O4-C5-O6 -164°; C8 on C9 axial; C15 on C14 equatorial,0.94
3,N2-C3-O4-C5 -38°; C3-O4-C5-O6 -64°; C8 on C9 axial; C15 on C14 equatorial,1.86
4,N2-C3-O4-C5 -172°; C3-O4-C5-O6 -63°; C8 on C9 axial; C15 on C14 equatorial,1.99

c1nc(O[C@@H]2OCC[C@H]3CCSC[C@H]3CS2)c[nH]1

conformer,shape,relative energy (kJ/mol)
1,N2-C3-O4-C5 -33°; C3-O4-C5-O6 -73°; C8 on C9 equatorial; C15 on C14 axial,0.00
2,N2-C3-O4-C5 -34°; C3-O4-C5-O6 -73°,2.19
3,N2-C3-O4-C5 -164°; C3-O4-C5-O6 -69°,3.62
4,N2-C3-O4-C5 41°; C3-O4-C5-O6 -163°,5.83
5,N2-C3-O4-C5 -26°; C3-O4-C5-O6 -71°; C8 on C9 equatorial; C15 on C14 axial,7.59